Calculated conformers (isolated molecules, atoms numbered as in the SMILES, hydrogens last, ±0.004 eV)

Cl[C@@H]1COCC[C@@H]1CO[C@H]1CC[C@H]2COCC[C@@H]2CCN1

| conformer | shape | ΔE (eV) |
| --- | --- | --- |
| 1 | C6-C7-C8-O9 66°; C7-C8-O9-C10 -109°; C8-O9-C10-C11 163°; Cl1 on C2 axial; C8 on C7 equatorial; C12 on C13 equatorial; C19 on C18 equatorial | 0.000 |
| 2 | C6-C7-C8-O9 174°; C7-C8-O9-C10 154°; C8-O9-C10-C11 160° | 0.081 |
| 3 | C6-C7-C8-O9 59°; C7-C8-O9-C10 176°; C8-O9-C10-C11 170° | 0.132 |
| 4 | C6-C7-C8-O9 -64°; C7-C8-O9-C10 -165°; C8-O9-C10-C11 171° | 0.133 |
| 5 | C6-C7-C8-O9 57°; C7-C8-O9-C10 179°; C8-O9-C10-C11 83° | 0.181 |

Cl[C@@H]1COCN(COCc2ccccc2)[C@@H]1Cc1cccnc1

| conformer | shape | ΔE (eV) |
| --- | --- | --- |
| 1 | C5-N6-C7-O8 133°; N6-C7-O8-C9 -60°; C7-O8-C9-C10 -62°; O8-C9-C10-C11 129°; N6-C16-C17-C18 172°; Cl1 on C2 axial; C7 on N6 axial; C17 on C16 equatorial | 0.000 |
| 2 | C5-N6-C7-O8 81°; N6-C7-O8-C9 71°; C7-O8-C9-C10 -81°; O8-C9-C10-C11 140°; N6-C16-C17-C18 160°; Cl1 on C2 axial; C7 on N6 axial; C17 on C16 equatorial | 0.034 |
| 3 | C5-N6-C7-O8 -89°; N6-C7-O8-C9 71°; C7-O8-C9-C10 62°; O8-C9-C10-C11 50°; N6-C16-C17-C18 175°; Cl1 on C2 axial; C7 on N6 axial; C17 on C16 equatorial | 0.035 |
| 4 | C5-N6-C7-O8 84°; N6-C7-O8-C9 -164°; C7-O8-C9-C10 73°; O8-C9-C10-C11 53°; N6-C16-C17-C18 166°; Cl1 on C2 axial; C7 on N6 axial; C17 on C16 equatorial | 0.091 |
| 5 | C5-N6-C7-O8 76°; N6-C7-O8-C9 177°; C7-O8-C9-C10 -72°; O8-C9-C10-C11 -45°; N6-C16-C17-C18 56°; Cl1 on C2 axial; C7 on N6 axial; C17 on C16 equatorial | 0.099 |